## Torsional energies (calculated, gas phase, the rest relaxed at each angle, atoms numbered as in the SMILES, hydrogens last, machine-learned potential, ±0.1 kcal/mol)

### CC(C)CS(C)(=O)=O

C1-C2-C4-S5 angle (degrees)	energy (kcal/mol)
0	4.9
60	0.1
120	1.5
180	0.2
240	1.5
300	0.1

### CC[C@@H](Br)c1ccccc1

C1-C2-C3-Br4 angle (degrees)	energy (kcal/mol)
0	6.0
60	0.2
120	4.1
180	0.0
240	6.0
300	1.2